Computed conformers (gas phase, atoms numbered as in the SMILES, hydrogens last, from a machine-learned potential, ±0.004 eV)

CC(=O)c1cscc1Cc1ccccc1:

conformer	shape	relative energy (eV)
1	C1-C2-C4-C5 -1°; C7-C8-C9-C10 0°; C8-C9-C10-C11 90°	0.000
2	C1-C2-C4-C5 -9°; C7-C8-C9-C10 105°; C8-C9-C10-C11 125°	0.017

COC(=O)/C=C\C=C=O:

conformer	shape	relative energy (eV)
1	C1-O2-C3-O4 0°; O2-C3-C5-C6 -180°; C5-C6-C7-C8 0°	0.000
2	C1-O2-C3-O4 0°; O2-C3-C5-C6 180°; C5-C6-C7-C8 180°	0.026
3	C1-O2-C3-O4 0°; O2-C3-C5-C6 0°; C5-C6-C7-C8 -180°	0.129
4	C1-O2-C3-O4 0°; O2-C3-C5-C6 1°; C5-C6-C7-C8 0°	0.142

Nc1ccnc(S[C@@]2(N)[C@@H](NC(=O)C3CCCCC3)CS[C@@H]2S)n1:

conformer	shape	relative energy (eV)
1	H25-N1-C2-C3 19°; N5-C6-S7-C8 -178°; C6-S7-C8-N9 -65°; S7-C8-N9-H29 62°; C8-C10-N11-C12 -155°; C12 on C14 axial	0.000
2	H25-N1-C2-C3 -166°; N5-C6-S7-C8 14°; C6-S7-C8-N9 -62°; S7-C8-N9-H29 -59°; C8-C10-N11-C12 -101°; C12 on C14 axial; hydrogen bond N9-H···N5 2.12 Å	0.005
3	H25-N1-C2-C3 -166°; N5-C6-S7-C8 15°; C6-S7-C8-N9 -62°; S7-C8-N9-H29 58°; C8-C10-N11-C12 -102°; C12 on C14 axial; hydrogen bond N9-H···N5 2.12 Å	0.008
4	H25-N1-C2-C3 -18°; N5-C6-S7-C8 -176°; C6-S7-C8-N9 54°; S7-C8-N9-H29 -54°; C8-C10-N11-C12 -155°; C12 on C14 equatorial; hydrogen bond N9-H···N24 2.15 Å	0.107
5	H25-N1-C2-C3 170°; N5-C6-S7-C8 18°; C6-S7-C8-N9 159°; S7-C8-N9-H29 -60°; C8-C10-N11-C12 -163°; C12 on C14 axial; hydrogen bond N11-H···N5 1.94 Å	0.225

Nc1ccnc(S[C@@]2(N)[C@H](NC(=O)C3CCCCC3)CS[C@@H]2S)n1:

conformer	shape	relative energy (eV)
1	H25-N1-C2-C3 -168°; N5-C6-S7-C8 -21°; C6-S7-C8-N9 -170°; S7-C8-N9-H29 -70°; C8-C10-N11-C12 104°; C12 on C14 equatorial	0.000
2	H25-N1-C2-C3 -169°; N5-C6-S7-C8 -26°; C6-S7-C8-N9 -166°; S7-C8-N9-H29 -52°; C8-C10-N11-C12 107°; C12 on C14 equatorial	0.010
3	H25-N1-C2-C3 18°; N5-C6-S7-C8 -17°; C6-S7-C8-N9 53°; S7-C8-N9-H29 -52°; C8-C10-N11-C12 157°; C12 on C14 equatorial; hydrogen bond N9-H···N5 2.02 Å	0.168
4	H25-N1-C2-C3 18°; N5-C6-S7-C8 153°; C6-S7-C8-N9 -168°; S7-C8-N9-H29 -177°; C8-C10-N11-C12 107°; C12 on C14 equatorial	0.174
5	H25-N1-C2-C3 17°; N5-C6-S7-C8 176°; C6-S7-C8-N9 46°; S7-C8-N9-H29 -54°; C8-C10-N11-C12 123°; C12 on C14 equatorial; hydrogen bond N9-H···N24 2.04 Å	0.179